Distorted molecules: computed positions (pm), relaxed positions (pm), forces (nN, ±0.014) and work on the way back, half of force times distance (zJ); atoms in the order of the SMILES, hydrogens last

C[S@](=O)[C@H]1CC[C@H](C(F)F)C1

atom x y z x0 y0 z0 Fx Fy Fz work
C1 -136.2 -236.4 194.7 -136.2 -236.4 194.7 -1.675 -1.424 -0.650 0
S2 15.1 -204.3 116.5 24.8 -183.4 135.4 4.776 8.152 7.742 182
O3 72.7 -79.2 230.0 72.7 -79.2 230.0 -1.492 -5.831 -4.694 0
C4 -31.8 -96.3 -13.7 -31.8 -96.3 -13.7 -1.079 -0.574 -1.905 0
C5 -120.1 25.5 20.1 -120.1 25.5 20.1 -0.075 -0.123 0.612 0
C6 -56.9 143.3 -54.5 -56.9 143.3 -54.5 0.037 -0.178 -0.177 0
C7 91.7 108.4 -52.3 91.7 108.4 -52.3 0.043 0.033 0.153 0
C8 176.7 190.6 -144.9 176.7 190.6 -144.9 -0.004 0.019 -0.018 0
F9 132.8 179.9 -273.6 132.8 179.9 -273.6 -0.011 -0.007 -0.050 0
F10 168.6 322.3 -111.8 168.6 322.3 -111.8 -0.024 -0.051 0.004 0
C11 92.2 -40.6 -86.4 92.2 -40.6 -86.4 0.269 -0.257 0.101 0
H12 -200.0 -149.6 209.9 -200.0 -149.6 209.9 0.527 0.187 -0.219 0
H13 -119.0 -286.8 289.4 -119.0 -286.8 289.4 0.340 0.034 -0.213 0
H14 -179.9 -305.7 123.0 -179.9 -305.7 123.0 -1.229 -0.423 0.432 0
H15 -82.9 -171.9 -73.5 -82.9 -171.9 -73.5 -0.477 0.642 -1.210 0
H16 -114.5 44.6 127.4 -114.5 44.6 127.4 0.116 -0.117 -0.022 0
H17 -224.4 9.4 -6.6 -224.4 9.4 -6.6 0.028 -0.058 -0.067 0
H18 -91.5 146.5 -158.0 -91.5 146.5 -158.0 0.008 0.022 0.037 0
H19 -78.9 239.1 -8.1 -78.9 239.1 -8.1 -0.015 -0.018 0.048 0
H20 130.7 122.0 48.8 130.7 122.0 48.8 -0.022 -0.084 0.001 0
H21 282.0 162.6 -144.1 282.0 162.6 -144.1 0.014 -0.009 0.013 0
H22 184.2 -91.2 -57.0 184.2 -91.2 -57.0 0.003 0.073 0.056 0
H23 79.7 -53.3 -193.9 79.7 -53.3 -193.9 -0.057 -0.010 0.026 0

Sum of the work: 182 zJ. Energy above the relaxed shape: 236 zJ

COc1ncccc1P(C)C

atom x y z x0 y0 z0 Fx Fy Fz work
C1 128.4 -302.4 -14.3 129.9 -299.0 -28.2 8.321 9.219 -13.619 117
O2 69.8 -168.1 -54.9 63.7 -175.9 -56.2 0.759 -4.349 -1.146 15
C3 22.9 -95.0 46.7 22.9 -104.0 50.3 3.220 -4.820 -4.551 13
N4 39.4 -146.2 157.2 50.3 -148.3 171.2 1.774 -3.590 16.484 129
C5 6.1 -85.5 279.3 8.1 -74.0 275.1 -3.296 6.565 -7.186 50
C6 -68.0 46.4 263.0 -60.8 44.4 260.1 8.509 -15.197 -11.873 63
C7 -91.7 84.6 134.9 -88.5 89.0 130.5 2.046 -0.189 -3.320 10
C8 -32.1 17.6 18.3 -46.9 15.3 20.8 -9.069 10.138 1.024 57
P9 -96.0 48.1 -151.1 -85.8 54.6 -153.3 4.346 3.471 -0.342 34
C10 -153.8 236.1 -128.8 -152.8 224.6 -135.4 -3.023 -6.990 -13.042 82
C11 91.8 90.8 -219.1 82.2 97.6 -214.6 -6.554 6.230 -1.105 50
H12 225.8 -278.7 32.2 221.0 -281.8 28.4 -0.971 -0.897 -0.496 5
H13 77.1 -367.6 29.4 65.1 -365.3 28.8 -7.752 -7.224 6.671 36
H14 140.8 -350.4 -133.2 152.4 -341.9 -125.2 0.242 2.180 5.556 33
H15 30.0 -108.6 380.7 31.6 -112.9 373.2 0.743 -2.139 -0.004 5
H16 -95.4 94.8 334.0 -92.7 100.7 346.6 -5.303 9.027 13.652 105
H17 -145.8 176.1 124.7 -143.1 181.3 116.4 -0.581 0.670 -0.816 4
H18 -245.4 223.7 -85.8 -251.4 222.1 -89.0 -4.200 0.295 1.632 10
H19 -92.4 285.3 -75.9 -87.3 290.6 -78.3 7.312 5.980 6.022 27
H20 -164.7 282.6 -244.4 -164.7 265.4 -235.7 0.377 -1.982 5.228 40
H21 131.0 172.6 -152.6 130.2 172.7 -151.8 -0.029 -2.071 -0.735 0
H22 65.8 145.1 -317.5 73.0 136.4 -316.2 0.925 -1.361 1.936 11
H23 148.7 8.2 -240.5 143.4 7.8 -217.3 2.202 -2.966 0.030 -5

Sum of the work: 890 zJ. Energy above the relaxed shape: 876 zJ